Reaction enthalpies from bond strengths (computed, isolated molecules, 298.15 K, bond dissociation enthalpies in kcal/mol, ±0.5 kcal/mol)

NC[SiH2]OC[N+](=O)[O-] + Cl → O=[N+]([O-])CO[SiH2]Cl + CN; broken Si-C in NC[SiH2]OC[N+](=O)[O-] 81.4, Cl-H in Cl 103.0; formed Si-Cl in O=[N+]([O-])CO[SiH2]Cl 115.0, C-H in CN 92.7; ΔH 184.4 - 207.7 = -23.3 kcal/mol

O=C(O)CCO[SiH3] + Cl → [SiH3]OCCl + CC(=O)O; broken C-C in O=C(O)CCO[SiH3] 84.0, Cl-H in Cl 103.0; formed C-Cl in [SiH3]OCCl 83.0, C-H in CC(=O)O 98.6; ΔH 187.0 - 181.6 = 5.4 kcal/mol

O=CCO[SiH2]B(O)O + CCl → CO[SiH2]B(O)O + O=CCCl; broken O-C in O=CCO[SiH2]B(O)O 82.1, C-Cl in CCl 83.6; formed O-C in CO[SiH2]B(O)O 89.7, C-Cl in O=CCCl 74.6; ΔH 165.7 - 164.3 = 1.4 kcal/mol